## Reaction thermochemistry (calculated, gas phase, 298.15 K, ±0.6 kcal/mol)

{"reaction": "NC(=O)c1ccnnc1 + O[N+](=O)[O-] (nitric acid) -> NC(=O)c1cnncc1[N+](=O)[O-] + O (water)", "type": "nitration of the aromatic ring with nitric acid", "heat_of_reaction_kcal_per_mol": -20.8}
{"reaction": "NC(=O)c1ccnnc1 + O[N+](=O)[O-] (nitric acid) -> NC(=O)c1cnnc([N+](=O)[O-])c1 + O (water)", "type": "nitration of the aromatic ring with nitric acid", "heat_of_reaction_kcal_per_mol": -24.3}
{"reaction": "NC(=O)c1ccnnc1 + ClCl (chlorine) -> NC(=O)c1cnnc(Cl)c1 + Cl (hydrogen chloride)", "type": "chlorination of the aromatic ring", "heat_of_reaction_kcal_per_mol": -28.5}
{"reaction": "NC(=O)c1ccnnc1 + O (water) -> N (ammonia) + O=C(O)c1ccnnc1", "type": "hydrolysis of the C(=O)-N bond", "heat_of_reaction_kcal_per_mol": 1.0}
{"reaction": "NC(=O)c1ccnnc1 + C (methane) -> Cc1ccnnc1 + NC=O (formamide)", "type": "exchange of groups with methane", "heat_of_reaction_kcal_per_mol": 5.6}
{"reaction": "NC(=O)c1ccnnc1 + ClCl (chlorine) -> NC(=O)c1cnncc1Cl + Cl (hydrogen chloride)", "type": "chlorination of the aromatic ring", "heat_of_reaction_kcal_per_mol": -26.2}
{"reaction": "NC(=O)c1cn[nH]c1 + ClCl (chlorine) -> NC(=O)c1cn[nH]c1Cl + Cl (hydrogen chloride)", "type": "chlorination of the aromatic ring", "heat_of_reaction_kcal_per_mol": -25.6}
{"reaction": "NC(=O)c1cn[nH]c1 + O (water) -> N (ammonia) + O=C(O)c1cn[nH]c1", "type": "hydrolysis of the C(=O)-N bond", "heat_of_reaction_kcal_per_mol": 0.1}
{"reaction": "NC(=O)c1cn[nH]c1 + O[N+](=O)[O-] (nitric acid) -> NC(=O)c1cn[nH]c1[N+](=O)[O-] + O (water)", "type": "nitration of the aromatic ring with nitric acid", "heat_of_reaction_kcal_per_mol": -24.7}
{"reaction": "NC(=O)c1cn[nH]c1 + O[N+](=O)[O-] (nitric acid) -> NC(=O)c1c[nH]nc1[N+](=O)[O-] + O (water)", "type": "nitration of the aromatic ring with nitric acid", "heat_of_reaction_kcal_per_mol": -25.4}
{"reaction": "NC(=O)c1cn[nH]c1 + ClCl (chlorine) -> NC(=O)c1c[nH]nc1Cl + Cl (hydrogen chloride)", "type": "chlorination of the aromatic ring", "heat_of_reaction_kcal_per_mol": -28.3}
{"reaction": "NC(=O)c1cn[nH]c1 + C (methane) -> Cc1cn[nH]c1 + NC=O (formamide)", "type": "exchange of groups with methane", "heat_of_reaction_kcal_per_mol": 9.8}
{"reaction": "NC(=O)c1cn[nH]n1 + C (methane) -> Cc1cn[nH]n1 + NC=O (formamide)", "type": "exchange of groups with methane", "heat_of_reaction_kcal_per_mol": 8.6}
{"reaction": "NC(=O)c1cn[nH]n1 + ClCl (chlorine) -> NC(=O)c1n[nH]nc1Cl + Cl (hydrogen chloride)", "type": "chlorination of the aromatic ring", "heat_of_reaction_kcal_per_mol": -23.6}
{"reaction": "NC(=O)c1cn[nH]n1 + O (water) -> N (ammonia) + O=C(O)c1cn[nH]n1", "type": "hydrolysis of the C(=O)-N bond", "heat_of_reaction_kcal_per_mol": 4.7}
{"reaction": "NC(=O)c1cn[nH]n1 + O[N+](=O)[O-] (nitric acid) -> NC(=O)c1n[nH]nc1[N+](=O)[O-] + O (water)", "type": "nitration of the aromatic ring with nitric acid", "heat_of_reaction_kcal_per_mol": -16.8}